Calculated isomers (gas phase, 298.15 K):

C5H11BO3Si (±0.5 kcal/mol)

isomer: enthalpy above the lowest of these (kcal/mol)
- O=C1[C@H]([SiH3])CC[C@@H]1B(O)O: 0.0
- C=C(CO/C=C/[SiH3])B(O)O: 38.5
- C=C[C@H](O/C=C/[SiH3])B(O)O: 41.9
- C=CO[C@H](/C=C/[SiH3])B(O)O: 42.8

C9H15N5O4S2 (±0.9 kcal/mol)

- CO[C@]1(CNC(=O)c2nnc(CN)s2)N[C@@H]1S(C)(=O)=O: 0.0
- C/C(=N\[C@H]1CCN[C@@H]1S(C)(=O)=O)SCOc1nnon1: 39.9

C6H11ClN2O (±0.2 kcal/mol)

- CN(C)/C=N/C(=O)CCCl: 0.0
- CN(C)/C=N\C(=O)CCCl: 5.4

C9H13ClO2S (±0.2 kcal/mol)

- C=C[C@]1(CCO)SC[C@@H](C=O)[C@@H]1Cl: 0.0
- C=C[C@]1(CCO)SC[C@H](C=O)[C@H]1Cl: 0.6
- C=C[C@]1(CCO)SC[C@@H](C=O)[C@H]1Cl: 1.1
- C=C[C@]1(CCO)SC[C@H](C=O)[C@@H]1Cl: 1.7